**Conformers, calculated (gas phase, atoms numbered as in the SMILES, hydrogens last, from a machine-learned potential, ±0.1 kcal/mol)**

C(=C/C1CC1)/Cc1ccccc1

conformer	shape	ΔE (kcal/mol)
1	C1-C2-C3-C4 -144°; C2-C1-C6-C7 -108°; C1-C6-C7-C8 -130°	0.00
2	C1-C2-C3-C4 -143°; C2-C1-C6-C7 106°; C1-C6-C7-C8 -59°	0.01
3	C1-C2-C3-C4 -50°; C2-C1-C6-C7 117°; C1-C6-C7-C8 -34°	1.55
4	C1-C2-C3-C4 145°; C2-C1-C6-C7 -123°; C1-C6-C7-C8 93°	1.97

C(=C\C1CC1)/Cc1ccccc1

conformer	shape	ΔE (kcal/mol)
1	C1-C2-C3-C4 -145°; C2-C1-C6-C7 -119°; C1-C6-C7-C8 68°	0.00
2	C1-C2-C3-C4 -146°; C2-C1-C6-C7 118°; C1-C6-C7-C8 101°	0.10
3	C1-C2-C3-C4 93°; C2-C1-C6-C7 118°; C1-C6-C7-C8 -44°	0.96
4	C1-C2-C3-C4 -92°; C2-C1-C6-C7 1°; C1-C6-C7-C8 -89°	1.07
5	C1-C2-C3-C4 -91°; C2-C1-C6-C7 -119°; C1-C6-C7-C8 88°	1.10

O=C(O)/C(=C/c1ccc(Cl)cc1)C1CC1

conformer	shape	ΔE (kcal/mol)
1	O1-C2-O3-H16 -1°; O1-C2-C4-C5 170°; C4-C5-C6-C7 -151°; C2-C4-C13-C14 -65°	0.00
2	O1-C2-O3-H16 1°; O1-C2-C4-C5 -7°; C4-C5-C6-C7 32°; C2-C4-C13-C14 -135°	0.03
3	O1-C2-O3-H16 -175°; O1-C2-C4-C5 3°; C4-C5-C6-C7 35°; C2-C4-C13-C14 -64°	2.83

O=C(O)/C(=C\c1ccc(Cl)cc1)C1CC1

conformer	shape	ΔE (kcal/mol)
1	O1-C2-O3-H16 2°; O1-C2-C4-C5 -130°; C4-C5-C6-C7 -143°; C2-C4-C13-C14 156°	0.00
2	O1-C2-O3-H16 0°; O1-C2-C4-C5 -55°; C4-C5-C6-C7 32°; C2-C4-C13-C14 -79°	0.46
3	O1-C2-O3-H16 0°; O1-C2-C4-C5 -31°; C4-C5-C6-C7 -38°; C2-C4-C13-C14 162°	0.67
4	O1-C2-O3-H16 179°; O1-C2-C4-C5 -132°; C4-C5-C6-C7 -147°; C2-C4-C13-C14 -159°	2.62
5	O1-C2-O3-H16 -179°; O1-C2-C4-C5 140°; C4-C5-C6-C7 -40°; C2-C4-C13-C14 -149°	3.03

C(=C/[C@H]1CN[C@H]2OCCC[C@H]12)/c1cc[nH]n1

conformer	shape	ΔE (kcal/mol)
1	C1-C2-C3-C4 108°; C2-C1-C12-C13 -26°; N5 on C6 equatorial; C3 on C11 equatorial	0.00
2	C1-C2-C3-C4 139°; C2-C1-C12-C13 -168°; N5 on C6 equatorial; C3 on C11 equatorial	0.41
3	C1-C2-C3-C4 99°; C2-C1-C12-C13 163°; N5 on C6 equatorial; C3 on C11 equatorial	0.55
4	C1-C2-C3-C4 103°; C2-C1-C12-C13 -22°; N5 on C6 equatorial; C3 on C11 equatorial	0.80
5	C1-C2-C3-C4 -60°; C2-C1-C12-C13 -167°; N5 on C6 equatorial; C3 on C11 equatorial	1.77

C(=C/[C@H]1CN[C@H]2OCCC[C@@H]12)/c1cc[nH]n1

conformer	shape	ΔE (kcal/mol)
1	C1-C2-C3-C4 93°; C2-C1-C12-C13 163°; N5 on C6 axial; C3 on C11 equatorial	0.00
2	C1-C2-C3-C4 145°; C2-C1-C12-C13 18°; N5 on C6 axial; C3 on C11 equatorial	0.06
3	C1-C2-C3-C4 103°; C2-C1-C12-C13 -23°; N5 on C6 axial; C3 on C11 equatorial	0.61